## Calculated bond lengths and angles (gas phase, atoms numbered as in the SMILES, hydrogens last)

### N#CN1C(=O)CC(=O)NC1=O

bond: length (Å)
N1#C2: 1.156
C2-N3: 1.358
N3-C4: 1.418
C4=O5: 1.196
C4-C6: 1.502
C6-C7: 1.504
C7=O8: 1.203
C7-N9: 1.384
N9-C10: 1.377
C10=O11: 1.196
C10-N3: 1.416
C6-H12: 1.087
C6-H13: 1.092
N9-H14: 1.010

angle: value (degrees)
N1-C2-N3: 179.1
C2-N3-C4: 117.5
C2-N3-C10: 116.4
C4-N3-C10: 126.1
N3-C4-O5: 120.6
N3-C4-C6: 115.6
O5-C4-C6: 123.7
C4-C6-C7: 117.9
C6-C7-O8: 122.9
C6-C7-N9: 116.0
O8-C7-N9: 121.1
C7-N9-C10: 128.5
N9-C10-O11: 123.5
N9-C10-N3: 114.7

### C#CCC(=O)/C=C/[C@@H](O)C#N

bond: length (Å)
C1#C2: 1.204
C2-C3: 1.459
C3-C4: 1.522
C4=O5: 1.210
C4-C6: 1.490
C6=C7: 1.333
C7-C8: 1.502
C8-O9: 1.413
C8-C10: 1.477
C10#N11: 1.156
C1-H12: 1.062
C3-H13: 1.087
C3-H14: 1.094
C6-H15: 1.083
C7-H16: 1.084
C8-H17: 1.090
O9-H18: 0.962

angle: value (degrees)
C1-C2-C3: 178.1
C2-C3-C4: 112.2
C3-C4-O5: 121.1
C3-C4-C6: 116.4
O5-C4-C6: 122.5
C4-C6-C7: 120.2
C6-C7-C8: 125.4
C7-C8-O9: 111.5
C7-C8-C10: 111.8
O9-C8-C10: 111.2
C8-C10-N11: 178.2

### C#CCC(=O)/C=C\[C@@H](O)C#N

bond: length (Å)
C1#C2: 1.204
C2-C3: 1.459
C3-C4: 1.520
C4=O5: 1.217
C4-C6: 1.480
C6=C7: 1.339
C7-C8: 1.519
C8-O9: 1.400
C8-C10: 1.484
C10#N11: 1.156
C1-H12: 1.062
C3-H13: 1.088
C3-H14: 1.094
C6-H15: 1.081
C7-H16: 1.082
C8-H17: 1.088
O9-H18: 0.970

angle: value (degrees)
C1-C2-C3: 178.8
C2-C3-C4: 113.2
C3-C4-O5: 119.8
C3-C4-C6: 117.2
O5-C4-C6: 123.0
C4-C6-C7: 124.5
C6-C7-C8: 126.4
C7-C8-O9: 113.8
C7-C8-C10: 109.5
O9-C8-C10: 112.4
C8-C10-N11: 178.5